Calculated bonds broken and formed (isolated molecules, 298.15 K, bond dissociation enthalpies in kJ/mol, ±2 kJ/mol)

CC(=O)C=CCC(=O)O + hydrogen fluoride, F → CC(=O)C=CCF + formic acid, O=CO: ΔH 77.3 kJ/mol
  broken: C-C in CC(=O)C=CCC(=O)O 313.5, F-H in hydrogen fluoride, F 570.3
  formed: C-F in CC(=O)C=CCF 394.9, C-H in formic acid, O=CO 411.6